Computed proton affinities (gas phase, 298.15 K, ±2 kJ/mol)

**CSc1nc(Cc2ccccc2)co1**

| ion formed | atom | proton affinity (kJ/mol) |
| --- | --- | --- |
| CSc1[nH+]c(Cc2ccccc2)co1 | N | 940 |
| C[SH+]c1nc(Cc2ccccc2)co1 | S | 796 |

**CSc1nc(F)co1**

| ion formed | atom | proton affinity (kJ/mol) |
| --- | --- | --- |
| CSc1[nH+]c(F)co1 | N | 868 |
| C[SH+]c1nc(F)co1 | S | 758 |

**CSc1nc(N(C)C)co1**

| ion formed | atom | proton affinity (kJ/mol) |
| --- | --- | --- |
| CSc1[nH+]c(N(C)C)co1 | N | 927 |
| CSc1nc([NH+](C)C)co1 | N | 920 |
| C[SH+]c1nc(N(C)C)co1 | S | 799 |

**CSc1nc(O)co1**

| ion formed | atom | proton affinity (kJ/mol) |
| --- | --- | --- |
| CSc1[nH+]c(O)co1 | N | 896 |
| C[SH+]c1nc(O)co1 | S | 775 |
| CSc1nc([OH2+])co1 | O | 714 |